## Computed reaction thermochemistry (isolated molecules, 298.15 K, ±3 kJ/mol)

reaction: reaction enthalpy (kJ/mol)
CC(C)c1nc(N)cs1 + ClCl (chlorine) = CC(C)c1nc(N)c(Cl)s1 + Cl (hydrogen chloride): -107.6
C=C(C)C(C)N + C (methane) = C=CC (propene) + CC(C)N: 20.3
CCC(CO)c1ccccc1 + ClCl (chlorine) = CCC(c1ccccc1)C(O)Cl + Cl (hydrogen chloride): -142.4
CS(=O)CC(=O)C=C(O)c1ccccc1 + Br (hydrogen bromide) = CS(=O)CC(=O)CC(O)(Br)c1ccccc1: -7.5